Enthalpies of isomers (computed, isolated molecules, 298.15 K, ±0.2 kcal/mol)

C7H9NO

{"isomer": "C#CC/C=C/C(=O)CN", "relative_enthalpy_kcal_per_mol": 0.0}
{"isomer": "C#CC/C=C\\C(=O)CN", "relative_enthalpy_kcal_per_mol": 2.0}

C11H10F3N3O6

{"isomer": "O=C(OCC(F)(F)F)c1cc([N+](=O)[O-])c(NC/C=N/O)cc1O", "relative_enthalpy_kcal_per_mol": 0.0}
{"isomer": "O=C(OCC(F)(F)F)c1cc([N+](=O)[O-])c(NC/C=N\\O)cc1O", "relative_enthalpy_kcal_per_mol": 0.8}

C10H16N2O

{"isomer": "C[C@]12CCCC[C@H]1N[C@@](O)(C#N)C2", "relative_enthalpy_kcal_per_mol": 0.0}
{"isomer": "C[C@]12CCCC[C@H]1N[C@](O)(C#N)C2", "relative_enthalpy_kcal_per_mol": 0.1}
{"isomer": "C[C@]12CCCC[C@@H]1N[C@](O)(C#N)C2", "relative_enthalpy_kcal_per_mol": 2.5}
{"isomer": "C[C@]12CCCC[C@@H]1N[C@@](O)(C#N)C2", "relative_enthalpy_kcal_per_mol": 2.6}